Conformers (computed, gas phase, atoms numbered as in the SMILES, hydrogens last, from a machine-learned potential, ±0.1 kcal/mol)

FC(F)(F)c1ccc(Cc2ccccc2)nn1:

conformer: shape, relative energy (kcal/mol)
1: F1-C2-C5-C6 1°; C7-C8-C9-C10 72°; C8-C9-C10-C11 -113°, 0.00
2: F1-C2-C5-C6 121°; C7-C8-C9-C10 -54°; C8-C9-C10-C11 -64°, 0.02
3: F1-C2-C5-C6 116°; C7-C8-C9-C10 -81°; C8-C9-C10-C11 117°, 0.05
4: F1-C2-C5-C6 1°; C7-C8-C9-C10 35°; C8-C9-C10-C11 69°, 0.06

N#Cc1ccc(-c2cccnc2CC(=O)O)cc1:

1: C5-C6-C7-C8 -49°; N11-C12-C13-C14 -67°; C12-C13-C14-O15 -126°; C13-C14-O16-H26 -8°; hydrogen bond O16-H···N11 1.94 Å, 0.00
2: C5-C6-C7-C8 93°; N11-C12-C13-C14 99°; C12-C13-C14-O15 5°; C13-C14-O16-H26 -180°, 1.01
3: C5-C6-C7-C8 -120°; N11-C12-C13-C14 -125°; C12-C13-C14-O15 -142°; C13-C14-O16-H26 178°, 2.05

COC(=O)C[C@H](N)CS:

1: C1-O2-C3-O4 0°; O2-C3-C5-C6 177°; C3-C5-C6-N7 -65°; C5-C6-N7-H16 70°; C5-C6-C8-S9 -178°, 0.00
2: C1-O2-C3-O4 1°; O2-C3-C5-C6 -172°; C3-C5-C6-N7 -67°; C5-C6-N7-H16 61°; C5-C6-C8-S9 58°; hydrogen bond N7-H···O4 2.24 Å, 0.55
3: C1-O2-C3-O4 -1°; O2-C3-C5-C6 -171°; C3-C5-C6-N7 -176°; C5-C6-N7-H16 55°; C5-C6-C8-S9 55°, 1.60
4: C1-O2-C3-O4 1°; O2-C3-C5-C6 -78°; C3-C5-C6-N7 73°; C5-C6-N7-H16 65°; C5-C6-C8-S9 -58°, 2.21
5: C1-O2-C3-O4 0°; O2-C3-C5-C6 177°; C3-C5-C6-N7 63°; C5-C6-N7-H16 175°; C5-C6-C8-S9 -167°; hydrogen bond N7-H···O4 2.30 Å, 2.23

CCCc1cn(Cc2cnccc2NC(=O)c2ccns2)cn1:

1: C1-C2-C3-C4 -63°; C2-C3-C4-C5 -41°; C5-N6-C7-C8 39°; N6-C7-C8-C9 -126°; C12-C13-N14-C15 -12°, 0.00
2: C1-C2-C3-C4 -177°; C2-C3-C4-C5 115°; C5-N6-C7-C8 -126°; N6-C7-C8-C9 -125°; C12-C13-N14-C15 3°, 0.98
3: C1-C2-C3-C4 -178°; C2-C3-C4-C5 -109°; C5-N6-C7-C8 41°; N6-C7-C8-C9 -123°; C12-C13-N14-C15 -12°, 1.27
4: C1-C2-C3-C4 175°; C2-C3-C4-C5 108°; C5-N6-C7-C8 -157°; N6-C7-C8-C9 -121°; C12-C13-N14-C15 -10°, 1.68
5: C1-C2-C3-C4 -180°; C2-C3-C4-C5 -2°; C5-N6-C7-C8 39°; N6-C7-C8-C9 -125°; C12-C13-N14-C15 -10°, 1.87

CO[C@H]1C[C@H](C)N(/C=N/c2cccnc2)C1:

1: C1-O2-C3-C4 170°; C5-N7-C8-N9 -9°; C8-N9-C10-C11 -138°, 0.00
2: C1-O2-C3-C4 78°; C5-N7-C8-N9 -10°; C8-N9-C10-C11 -138°, 0.12
3: C1-O2-C3-C4 79°; C5-N7-C8-N9 176°; C8-N9-C10-C11 -139°, 0.45
4: C1-O2-C3-C4 173°; C5-N7-C8-N9 -8°; C8-N9-C10-C11 137°, 1.17

CO[C@H]1C[C@@H](C)N(/C=N\c2cccnc2)C1:

1: C1-O2-C3-C4 171°; C5-N7-C8-N9 -177°; C8-N9-C10-C11 119°, 0.00
2: C1-O2-C3-C4 169°; C5-N7-C8-N9 180°; C8-N9-C10-C11 -100°, 0.39
3: C1-O2-C3-C4 178°; C5-N7-C8-N9 -179°; C8-N9-C10-C11 131°, 0.42
4: C1-O2-C3-C4 72°; C5-N7-C8-N9 -179°; C8-N9-C10-C11 131°, 0.94
5: C1-O2-C3-C4 73°; C5-N7-C8-N9 -178°; C8-N9-C10-C11 -56°, 1.27